Distorted molecules, calculated positions (nm) and forces (kJ/mol/nm, ±9). Atoms in the order of the SMILES, hydrogens last

CC(=O)N/C=C\[Si](C)(C)C

Energy above the relaxed shape: 170.1 kJ/mol

atom x y z Fx Fy Fz
C1 0.2130 0.3287 0.0534 252 3844 -2154
C2 0.1390 0.2795 -0.0686 -392 -278 1284
O3 0.1235 0.3423 -0.1681 297 1525 -1870
N4 0.0762 0.1597 -0.0547 571 -3777 6114
C5 -0.0033 0.0965 -0.1435 -1653 2020 -3780
C6 -0.0803 -0.0144 -0.1395 1747 -278 1635
Si7 -0.0739 -0.1405 0.0008 -2572 27 116
C8 -0.0199 -0.3076 -0.0577 1328 2183 -2248
C9 0.0228 -0.0907 0.1526 1535 447 -913
C10 -0.2596 -0.1633 0.0568 3900 1744 3506
H11 0.2347 0.2560 0.1196 749 -2427 2096
H12 0.1476 0.4058 0.1062 908 -828 -810
H13 0.3113 0.3787 0.0169 -1752 -696 714
H14 0.0831 0.1050 0.0497 10 2175 -3822
H15 -0.0139 0.1675 -0.2352 271 -1405 1360
H16 -0.1313 -0.0371 -0.2305 -374 -65 -339
H17 -0.0168 -0.3809 0.0132 -506 -1968 1751
H18 -0.0709 -0.3338 -0.1507 -155 -253 333
H19 0.0857 -0.2961 -0.0869 -101 -8 -116
H20 0.1311 -0.0830 0.1249 -595 92 111
H21 -0.0054 0.0046 0.1978 -200 -252 162
H22 0.0239 -0.1714 0.2234 -392 -241 544
H23 -0.3011 -0.0680 0.0879 96 238 346
H24 -0.3160 -0.1904 -0.0184 -2746 -1871 -3729
H25 -0.2623 -0.2327 0.1418 -227 48 -295

CC(C)(C)CC(CO)CO

Energy above the relaxed shape: 186.7 kJ/mol

atom x y z Fx Fy Fz
C1 -0.1814 0.0833 0.1868 -5347 1897 869
C2 -0.0897 0.0913 0.0736 3324 -661 1723
C3 -0.1476 0.1622 -0.0367 621 -6 -4823
C4 0.0347 0.1682 0.1224 -1095 178 4508
C5 -0.0492 -0.0522 0.0368 2499 617 611
C6 0.0710 -0.0664 -0.0647 -3826 -1010 -514
C7 0.1974 -0.0960 0.0001 1689 -1628 2027
O8 0.3091 -0.0849 -0.0841 1142 2106 2841
C9 0.0233 -0.1762 -0.1663 3653 2800 376
O10 0.1293 -0.1934 -0.2611 -248 139 -20
H11 -0.2809 0.0295 0.1523 1684 852 621
H12 -0.1536 0.0342 0.2780 708 -254 239
H13 -0.2236 0.1944 0.2196 1149 -2518 -760
H14 -0.2307 0.1129 -0.0827 -875 -619 163
H15 -0.0781 0.1653 -0.1316 -741 197 1831
H16 -0.1803 0.2607 -0.0210 -143 1372 634
H17 0.0106 0.2730 0.1531 -378 -708 -109
H18 0.0823 0.1231 0.2232 -1013 644 -2235
H19 0.1090 0.1844 0.0558 2277 -160 -2297
H20 -0.0210 -0.1074 0.1278 -121 224 -67
H21 -0.1353 -0.0972 0.0012 -1673 -1125 -942
H22 0.0756 0.0249 -0.1165 369 1186 -823
H23 0.1980 -0.2033 0.0394 -356 1065 -146
H24 0.2134 -0.0303 0.0901 -27 -522 -962
H25 0.2890 -0.1261 -0.1619 -813 -1603 -2981
H26 0.0106 -0.2609 -0.1137 -405 -3102 1856
H27 -0.0658 -0.1523 -0.2105 -2100 964 -1267
H28 0.1054 -0.2663 -0.3172 48 -323 -352

C#CCC(=O)CCC(=O)C(N)=O

Energy above the relaxed shape: 405.9 kJ/mol

atom x y z Fx Fy Fz
C1 -0.3377 0.1371 0.2447 10 -5 0
C2 -0.2303 0.0825 0.2480 -11 -4 0
C3 -0.0994 0.0182 0.2502 10 40 21
C4 -0.0105 0.0546 0.1320 50 8 27
O5 0.1085 0.0695 0.1475 -45 -24 -1
C6 -0.0766 0.0677 -0.0031 25 -189 49
C7 0.0241 0.0638 -0.1158 368 163 -478
C8 0.0907 -0.0703 -0.1256 -1367 -687 1819
O9 0.0597 -0.1664 -0.0586 -1749 -1177 2020
C10 0.1948 -0.1100 -0.2075 -269 17847 -8218
N11 0.2626 -0.2027 -0.2288 4150 -10288 915
O12 0.2308 0.0107 -0.3027 -1721 -4644 3933
H13 -0.4324 0.1850 0.2428 -2 2 1
H14 -0.0452 0.0424 0.3414 -11 -12 -13
H15 -0.1120 -0.0903 0.2467 -3 -20 0
H16 -0.1514 -0.0112 -0.0131 -11 9 15
H17 -0.1317 0.1619 -0.0034 33 1 -51
H18 0.1022 0.1387 -0.1031 -36 -53 -26
H19 -0.0221 0.0850 -0.2124 34 -9 48
H20 0.3372 -0.2213 -0.2931 -130 678 -210
H21 0.2306 -0.2726 -0.1643 674 -1640 152

CP(C)/C=C/C=C\C=C\c1ccc(C#N)cc1

Energy above the relaxed shape: 52.8 kJ/mol

atom x y z Fx Fy Fz
C1 0.5192 -0.1762 -0.1697 682 2 2430
P2 0.3532 -0.1411 -0.2260 -1073 682 -156
C3 0.3964 -0.0765 -0.3936 -1082 659 678
C4 0.3205 0.0201 -0.1373 1202 -909 -1089
C5 0.2056 0.0418 -0.0727 664 731 286
C6 0.1805 0.1658 -0.0034 -2408 -448 950
C7 0.0654 0.1964 0.0679 855 -2283 -1781
C8 -0.0513 0.1064 0.0798 1247 829 -306
C9 -0.1607 0.1469 0.1453 -276 16 -159
C10 -0.2817 0.0681 0.1624 39 1098 1228
C11 -0.3907 0.1295 0.2304 -198 -370 -899
C12 -0.5101 0.0587 0.2499 1775 -255 -637
C13 -0.5178 -0.0759 0.2114 1251 746 -589
C14 -0.6383 -0.1474 0.2289 -121 -256 143
N15 -0.7358 -0.2065 0.2478 -370 -190 -4
C16 -0.4060 -0.1345 0.1479 -245 -682 266
C17 -0.2863 -0.0653 0.1272 -2902 165 698
H18 0.5850 -0.0879 -0.1726 -43 -346 -269
H19 0.5131 -0.2046 -0.0586 91 237 -1455
H20 0.5614 -0.2613 -0.2220 135 18 -156
H21 0.4687 0.0026 -0.3860 518 334 0
H22 0.4338 -0.1555 -0.4543 230 -582 -503
H23 0.3060 -0.0328 -0.4377 191 -264 -66
H24 0.4017 0.0948 -0.1444 -567 -152 217
H25 0.1350 -0.0371 -0.0699 -667 -558 26
H26 0.2561 0.2385 -0.0098 837 849 -31
H27 0.0594 0.2934 0.1065 -260 1142 757
H28 -0.0473 0.0098 0.0294 37 234 257
H29 -0.1624 0.2471 0.1859 39 52 123
H30 -0.3854 0.2373 0.2526 -8 -691 43
H31 -0.5929 0.1088 0.2882 -1236 554 727
H32 -0.4151 -0.2398 0.1186 137 451 68
H33 -0.2086 -0.1142 0.0803 1522 -812 -797

CC/C(=N\O)c1ccccc1

Energy above the relaxed shape: 177.9 kJ/mol

atom x y z Fx Fy Fz
C1 -0.1360 -0.2082 0.1305 -2065 -658 -1045
C2 0.0073 -0.1833 0.0926 -864 981 -2442
C3 0.0342 -0.0357 0.0885 1230 -307 5559
N4 0.0643 0.0226 0.2103 -632 1036 -5114
O5 0.0711 -0.0618 0.3127 334 -332 2445
C6 0.0328 0.0437 -0.0284 -33 3353 -1284
C7 0.0992 0.1763 -0.0284 -2987 -4355 -3354
C8 0.0975 0.2458 -0.1467 1496 3317 1487
C9 0.0238 0.2107 -0.2513 -1183 357 -4848
C10 -0.0378 0.0876 -0.2514 -2701 -57 -4136
C11 -0.0444 0.0085 -0.1460 1555 -3302 4433
H12 -0.1719 -0.1768 0.2256 592 526 1102
H13 -0.2141 -0.1608 0.0650 1037 -259 -7
H14 -0.1610 -0.3141 0.1289 176 -211 -159
H15 0.0728 -0.2351 0.1556 968 -471 1053
H16 0.0279 -0.2190 -0.0108 -315 -130 646
H17 0.0937 0.0000 0.3879 -398 -1181 -1178
H18 0.1541 0.2095 0.0464 2184 1095 3436
H19 0.1478 0.3454 -0.1537 -238 -944 319
H20 0.0161 0.2735 -0.3522 359 -1231 2437
H21 -0.1004 0.0504 -0.3404 1159 939 1088
H22 -0.0883 -0.0973 -0.1424 324 1834 -439

CC[C@@H]1C=CCC[C@@H]1[S@](C)=O

Energy above the relaxed shape: 679.2 kJ/mol

atom x y z Fx Fy Fz
C1 -0.0078 -0.3028 0.0290 6427 5782 5511
C2 -0.0457 -0.1756 -0.0293 -361 5799 -174
C3 0.0577 -0.0349 0.0367 -2795 -162 -7171
C4 0.0397 -0.0214 0.1710 1174 -2188 2638
C5 -0.0231 0.0765 0.2341 1659 -3038 3079
C6 -0.0992 0.1794 0.1717 8582 -1420 -4917
C7 -0.1184 0.1481 0.0309 -3324 -1487 -3213
C8 0.0064 0.0982 -0.0416 -9054 -12082 76
S9 -0.0377 0.0912 -0.2153 4091 2809 -861
C10 0.1421 0.0572 -0.2672 928 -3207 -991
O11 -0.0341 0.2395 -0.2503 -1529 -925 91
H12 -0.0646 -0.3704 -0.0030 -3676 -6077 -2182
H13 0.1058 -0.3069 0.0285 -1169 -973 -1254
H14 -0.0035 -0.2895 0.1440 -1273 -555 -1408
H15 -0.1510 -0.1283 -0.0012 1930 -1451 -610
H16 -0.0307 -0.1629 -0.1407 -248 -532 1144
H17 0.1588 -0.0546 0.0092 717 -369 -315
H18 0.0931 -0.1151 0.2102 -911 1760 1061
H19 -0.0113 0.0551 0.3419 -745 1087 -242
H20 -0.1756 0.1924 0.2154 -10170 1753 5582
H21 -0.0456 0.2680 0.1755 1066 1958 265
H22 -0.2075 0.0761 0.0088 1407 575 898
H23 -0.1584 0.2327 -0.0250 389 485 108
H24 0.0582 0.1658 -0.0260 9597 10739 1485
H25 0.2290 0.1188 -0.2299 -1532 -400 934
H26 0.1545 -0.0624 -0.2392 240 2880 -878
H27 0.1663 0.0760 -0.3788 -1421 -760 1344

O=C(O)C[C@@H]1C[C@@H]1S

Energy above the relaxed shape: 36.3 kJ/mol

atom x y z Fx Fy Fz
O1 -0.1435 0.1468 -0.1592 -3376 -327 -1961
C2 -0.0472 0.1745 -0.1019 4471 -95 2477
O3 0.0042 0.3012 -0.0871 -163 -1109 135
C4 0.0464 0.0709 -0.0343 42 1087 496
C5 -0.0140 -0.0655 -0.0366 31 -379 2177
C6 -0.1067 -0.1136 0.0774 1086 1543 -691
C7 0.0256 -0.1741 0.0640 1535 1136 258
S8 0.1446 -0.1377 0.1968 28 -242 -695
H9 -0.0601 0.3552 -0.1311 -475 850 -421
H10 0.0633 0.1044 0.0711 -43 -218 -819
H11 0.1454 0.0770 -0.0851 -624 -115 280
H12 -0.0376 -0.1039 -0.1301 -337 -535 -1484
H13 -0.1874 -0.1719 0.0508 -1604 -926 -399
H14 -0.1220 -0.0398 0.1530 -91 112 486
H15 0.0335 -0.2712 0.0226 -14 -786 -87
H16 0.2580 -0.1408 0.1217 -467 3 252

COCC(=O)NO

Energy above the relaxed shape: 963.8 kJ/mol

atom x y z Fx Fy Fz
C1 0.1135 0.1743 -0.0466 7288 29794 -1977
O2 0.0911 0.0700 -0.0414 -9207 -29593 1911
C3 -0.0591 0.0301 0.0112 4229 22150 238
C4 -0.0883 -0.0854 0.0172 -10261 -22154 4104
O5 -0.2231 -0.1320 0.0456 5476 2428 -1791
N6 0.0006 -0.1969 0.0400 2912 9129 -1585
O7 -0.0356 -0.3172 0.0245 -1633 -3566 -525
H8 0.0506 0.2526 -0.1216 765 -1471 1327
H9 0.1339 0.2388 0.0497 -1000 -556 -414
H10 0.2179 0.1850 -0.0851 -86 444 -433
H11 -0.0558 0.0936 0.1226 -80 -1820 -2587
H12 -0.1356 0.1127 -0.0487 2005 -2574 1235
H13 0.0702 -0.1587 -0.0269 937 -1674 465
H14 -0.1295 -0.3060 0.0425 -1344 -537 32